**Calculated tautomers (gas phase, 298.15 K, ±0.9 kcal/mol)**

tautomer A                           tautomer B                       ΔH (A to B) (kcal/mol)  ΔG (A to B) (kcal/mol)
CNc1cc2c(cn1)N=CC(=CCCn1nnnc1C=O)N2  CNc1cc2nc(CCCn3nnnc3C=O)cnc2cn1  -11.9                   -11.7
CNC1=Cc2nc(=CCCn3nnnc3C=O)cnc2=CN1   CNc1cc2nc(CCCn3nnnc3C=O)cnc2cn1  -23.1                   -23.0
CN=c1cc2nc(CCCn3nnnc3C=O)cnc2c[nH]1  CNc1cc2nc(CCCn3nnnc3C=O)cnc2cn1  -23.4                   -23.0